Vibrations of C=C[C@H](OC/C=C/C(=C)C)C(=O)OC, C11H16O3, calculated (isolated molecules, harmonic):

Frequencies (harmonic, cm-1): 17, 31, 47, 55, 84, 122, 145, 159, 167, 173, 199, 216, 229, 288, 308, 349, 360, 406, 462, 476, 507, 563, 592, 616, 663, 715, 800, 837, 863, 913, 929, 952, 955, 984, 1000, 1003, 1019, 1025, 1039, 1045, 1068, 1098, 1128, 1184, 1186, 1218, 1244, 1272, 1312, 1316, 1323, 1330, 1355, 1380, 1403, 1416, 1444, 1451, 1478, 1490, 1497, 1505, 1509, 1510, 1662, 1693, 1703, 1811, 2993, 3037, 3045, 3067, 3099, 3105, 3133, 3134, 3146, 3149, 3162, 3166, 3182, 3188, 3237, 3260
Zero-point energy: 660.4 kJ/mol
Entropy at 298.15 K (vibrations below 60 cm^-1 counted as 60): 534.1 J/(mol K)
Rotational constants (GHz): 0.900, 0.359, 0.305